# Conformers, calculated (isolated molecules, atoms numbered as in the SMILES, hydrogens last, from a machine-learned potential, ±0.004 eV)

## COc1cc(O)ccc1C#Cc1cc(N)cc(N)c1

| conformer | shape | ΔE (eV) |
| --- | --- | --- |
| 1 | C1-O2-C3-C4 2°; C4-C5-O6-H24 180°; C13-C14-N15-H28 26°; C16-C17-N18-H31 157° | 0.000 |
| 2 | C1-O2-C3-C4 1°; C4-C5-O6-H24 1°; C13-C14-N15-H28 26°; C16-C17-N18-H31 28° | 0.028 |
| 3 | C1-O2-C3-C4 -110°; C4-C5-O6-H24 -2°; C13-C14-N15-H28 -155°; C16-C17-N18-H31 28° | 0.094 |
| 4 | C1-O2-C3-C4 139°; C4-C5-O6-H24 1°; C13-C14-N15-H28 -25°; C16-C17-N18-H31 28° | 0.112 |
| 5 | C1-O2-C3-C4 -111°; C4-C5-O6-H24 -1°; C13-C14-N15-H28 156°; C16-C17-N18-H31 28° | 0.123 |

## COc1cc(OC(=O)c2nncc(N(C)C)n2)sn1

| conformer | shape | ΔE (eV) |
| --- | --- | --- |
| 1 | C1-O2-C3-C4 -180°; C4-C5-O6-C7 180°; C5-O6-C7-O8 1°; O6-C7-C9-N10 -161°; C12-C13-N14-C15 8° | 0.000 |
| 2 | C1-O2-C3-C4 180°; C4-C5-O6-C7 1°; C5-O6-C7-O8 0°; O6-C7-C9-N10 18°; C12-C13-N14-C15 -179° | 0.076 |
| 3 | C1-O2-C3-C4 -180°; C4-C5-O6-C7 -2°; C5-O6-C7-O8 2°; O6-C7-C9-N10 18°; C12-C13-N14-C15 -173° | 0.076 |
| 4 | C1-O2-C3-C4 -180°; C4-C5-O6-C7 1°; C5-O6-C7-O8 -1°; O6-C7-C9-N10 150°; C12-C13-N14-C15 9° | 0.101 |
| 5 | C1-O2-C3-C4 -179°; C4-C5-O6-C7 5°; C5-O6-C7-O8 -1°; O6-C7-C9-N10 165°; C12-C13-N14-C15 -172° | 0.102 |

## COc1cc(OC(=O)n2cnnn2)c(O)nn1

| conformer | shape | ΔE (eV) |
| --- | --- | --- |
| 1 | C1-O2-C3-C4 180°; C4-C5-O6-C7 117°; C5-O6-C7-O8 -8°; O6-C7-N9-C10 -180°; C5-C14-O15-H23 179° | 0.000 |
| 2 | C1-O2-C3-C4 179°; C4-C5-O6-C7 -114°; C5-O6-C7-O8 10°; O6-C7-N9-C10 7°; C5-C14-O15-H23 -179° | 0.050 |
| 3 | C1-O2-C3-C4 179°; C4-C5-O6-C7 -65°; C5-O6-C7-O8 1°; O6-C7-N9-C10 180°; C5-C14-O15-H23 180° | 0.062 |